# Computed conformers (isolated molecules, atoms numbered as in the SMILES, hydrogens last, ±0.4 kJ/mol)

## CSC/C=C\CC1CC1

{"conformer": "1", "shape": "C1-S2-C3-C4 64°; S2-C3-C4-C5 -113°; C4-C5-C6-C7 120°; C5-C6-C7-C8 151°", "energy_above_the_lowest_kj_per_mol": 0.00}
{"conformer": "2", "shape": "C1-S2-C3-C4 -67°; S2-C3-C4-C5 109°; C4-C5-C6-C7 116°; C5-C6-C7-C8 152°", "energy_above_the_lowest_kj_per_mol": 0.63}
{"conformer": "3", "shape": "C1-S2-C3-C4 -66°; S2-C3-C4-C5 110°; C4-C5-C6-C7 111°; C5-C6-C7-C8 -85°", "energy_above_the_lowest_kj_per_mol": 1.40}
{"conformer": "4", "shape": "C1-S2-C3-C4 64°; S2-C3-C4-C5 -125°; C4-C5-C6-C7 115°; C5-C6-C7-C8 -95°", "energy_above_the_lowest_kj_per_mol": 3.10}

## CSC/C=C/CC=O

{"conformer": "1", "shape": "C1-S2-C3-C4 -67°; S2-C3-C4-C5 108°; C4-C5-C6-C7 116°; C5-C6-C7-O8 -2°", "energy_above_the_lowest_kj_per_mol": 0.00}
{"conformer": "2", "shape": "C1-S2-C3-C4 -66°; S2-C3-C4-C5 113°; C4-C5-C6-C7 -109°; C5-C6-C7-O8 -115°", "energy_above_the_lowest_kj_per_mol": 3.29}
{"conformer": "3", "shape": "C1-S2-C3-C4 -65°; S2-C3-C4-C5 115°; C4-C5-C6-C7 117°; C5-C6-C7-O8 -126°", "energy_above_the_lowest_kj_per_mol": 4.77}
{"conformer": "4", "shape": "C1-S2-C3-C4 69°; S2-C3-C4-C5 10°; C4-C5-C6-C7 121°; C5-C6-C7-O8 -1°", "energy_above_the_lowest_kj_per_mol": 6.29}
{"conformer": "5", "shape": "C1-S2-C3-C4 68°; S2-C3-C4-C5 -112°; C4-C5-C6-C7 -21°; C5-C6-C7-O8 123°", "energy_above_the_lowest_kj_per_mol": 6.85}

## CSC/C=C/CCN

{"conformer": "1", "shape": "C1-S2-C3-C4 -69°; S2-C3-C4-C5 115°; C4-C5-C6-C7 115°; C5-C6-C7-N8 -68°; C6-C7-N8-H20 58°", "energy_above_the_lowest_kj_per_mol": 0.00}
{"conformer": "2", "shape": "C1-S2-C3-C4 66°; S2-C3-C4-C5 -112°; C4-C5-C6-C7 -122°; C5-C6-C7-N8 -63°; C6-C7-N8-H20 174°", "energy_above_the_lowest_kj_per_mol": 1.19}
{"conformer": "3", "shape": "C1-S2-C3-C4 -66°; S2-C3-C4-C5 114°; C4-C5-C6-C7 117°; C5-C6-C7-N8 178°; C6-C7-N8-H20 -58°", "energy_above_the_lowest_kj_per_mol": 1.19}
{"conformer": "4", "shape": "C1-S2-C3-C4 -67°; S2-C3-C4-C5 113°; C4-C5-C6-C7 -114°; C5-C6-C7-N8 -179°; C6-C7-N8-H20 -59°", "energy_above_the_lowest_kj_per_mol": 1.74}
{"conformer": "5", "shape": "C1-S2-C3-C4 -66°; S2-C3-C4-C5 115°; C4-C5-C6-C7 -114°; C5-C6-C7-N8 -176°; C6-C7-N8-H20 178°", "energy_above_the_lowest_kj_per_mol": 1.74}

## CSC/C=C\CCN

{"conformer": "1", "shape": "C1-S2-C3-C4 66°; S2-C3-C4-C5 -111°; C4-C5-C6-C7 125°; C5-C6-C7-N8 178°; C6-C7-N8-H20 177°", "energy_above_the_lowest_kj_per_mol": 0.00}
{"conformer": "2", "shape": "C1-S2-C3-C4 -65°; S2-C3-C4-C5 125°; C4-C5-C6-C7 -129°; C5-C6-C7-N8 64°; C6-C7-N8-H20 61°", "energy_above_the_lowest_kj_per_mol": 0.40}
{"conformer": "3", "shape": "C1-S2-C3-C4 -64°; S2-C3-C4-C5 114°; C4-C5-C6-C7 -119°; C5-C6-C7-N8 -176°; C6-C7-N8-H20 -59°", "energy_above_the_lowest_kj_per_mol": 0.57}
{"conformer": "4", "shape": "C1-S2-C3-C4 -65°; S2-C3-C4-C5 111°; C4-C5-C6-C7 100°; C5-C6-C7-N8 60°; C6-C7-N8-H20 -70°", "energy_above_the_lowest_kj_per_mol": 0.76}
{"conformer": "5", "shape": "C1-S2-C3-C4 174°; S2-C3-C4-C5 93°; C4-C5-C6-C7 104°; C5-C6-C7-N8 -65°; C6-C7-N8-H20 64°", "energy_above_the_lowest_kj_per_mol": 0.97}

## CSC/C=C\CCl

{"conformer": "1", "shape": "C1-S2-C3-C4 65°; S2-C3-C4-C5 -113°; C4-C5-C6-Cl7 114°", "energy_above_the_lowest_kj_per_mol": 0.00}
{"conformer": "2", "shape": "C1-S2-C3-C4 -67°; S2-C3-C4-C5 111°; C4-C5-C6-Cl7 107°", "energy_above_the_lowest_kj_per_mol": 2.27}
{"conformer": "3", "shape": "C1-S2-C3-C4 173°; S2-C3-C4-C5 89°; C4-C5-C6-Cl7 106°", "energy_above_the_lowest_kj_per_mol": 6.20}
{"conformer": "4", "shape": "C1-S2-C3-C4 58°; S2-C3-C4-C5 81°; C4-C5-C6-Cl7 109°", "energy_above_the_lowest_kj_per_mol": 7.92}
{"conformer": "5", "shape": "C1-S2-C3-C4 169°; S2-C3-C4-C5 110°; C4-C5-C6-Cl7 -122°", "energy_above_the_lowest_kj_per_mol": 10.18}

## CSC/C=C/CN(C)C

{"conformer": "1", "shape": "C1-S2-C3-C4 -68°; S2-C3-C4-C5 116°; C4-C5-C6-N7 127°; C5-C6-N7-C8 169°", "energy_above_the_lowest_kj_per_mol": 0.00}
{"conformer": "2", "shape": "C1-S2-C3-C4 66°; S2-C3-C4-C5 -114°; C4-C5-C6-N7 124°; C5-C6-N7-C8 -68°", "energy_above_the_lowest_kj_per_mol": 0.14}
{"conformer": "3", "shape": "C1-S2-C3-C4 -66°; S2-C3-C4-C5 112°; C4-C5-C6-N7 15°; C5-C6-N7-C8 75°", "energy_above_the_lowest_kj_per_mol": 3.24}
{"conformer": "4", "shape": "C1-S2-C3-C4 -64°; S2-C3-C4-C5 116°; C4-C5-C6-N7 -14°; C5-C6-N7-C8 163°", "energy_above_the_lowest_kj_per_mol": 4.64}
{"conformer": "5", "shape": "C1-S2-C3-C4 -68°; S2-C3-C4-C5 116°; C4-C5-C6-N7 118°; C5-C6-N7-C8 -62°", "energy_above_the_lowest_kj_per_mol": 5.78}